**Conformers, calculated (isolated molecules, atoms numbered as in the SMILES, hydrogens last, ±0.4 kJ/mol)**

N#C/C(O)=C/C(=O)Cc1ccncc1

| conformer | shape | ΔE (kJ/mol) |
| --- | --- | --- |
| 1 | C2-C3-O4-H15 -180°; C3-C5-C6-O7 1°; C5-C6-C8-C9 -69°; C6-C8-C9-C10 -64°; hydrogen bond O4-H···O7 1.68 Å | 0.00 |
| 2 | C2-C3-O4-H15 -180°; C3-C5-C6-O7 0°; C5-C6-C8-C9 170°; C6-C8-C9-C10 -94°; hydrogen bond O4-H···O7 1.68 Å | 3.31 |

N#CCC(=O)/C=C(/O)C(=O)O

| conformer | shape | ΔE (kJ/mol) |
| --- | --- | --- |
| 1 | C2-C3-C4-O5 -157°; C3-C4-C6-C7 177°; C6-C7-O8-H15 -180°; C6-C7-C9-O10 180°; C7-C9-O11-H16 0°; hydrogen bond O8-H···O10 1.85 Å; hydrogen bond O11-H···O5 1.54 Å | 0.00 |
| 2 | C2-C3-C4-O5 1°; C3-C4-C6-C7 -180°; C6-C7-O8-H15 180°; C6-C7-C9-O10 -180°; C7-C9-O11-H16 0°; hydrogen bond O8-H···O10 1.85 Å; hydrogen bond O11-H···O5 1.55 Å | 2.53 |

N#CCC(=O)/C=C(\O)C(=O)O

| conformer | shape | ΔE (kJ/mol) |
| --- | --- | --- |
| 1 | C2-C3-C4-O5 -163°; C3-C4-C6-C7 178°; C6-C7-O8-H15 0°; C6-C7-C9-O10 2°; C7-C9-O11-H16 0°; hydrogen bond O8-H···O5 1.66 Å | 0.00 |
| 2 | C2-C3-C4-O5 -169°; C3-C4-C6-C7 179°; C6-C7-O8-H15 0°; C6-C7-C9-O10 1°; C7-C9-O11-H16 -180°; hydrogen bond O8-H···O5 1.68 Å | 0.05 |
| 3 | C2-C3-C4-O5 -1°; C3-C4-C6-C7 180°; C6-C7-O8-H15 0°; C6-C7-C9-O10 -1°; C7-C9-O11-H16 0°; hydrogen bond O8-H···O5 1.68 Å | 0.96 |
| 4 | C2-C3-C4-O5 -180°; C3-C4-C6-C7 -180°; C6-C7-O8-H15 0°; C6-C7-C9-O10 -178°; C7-C9-O11-H16 180°; hydrogen bond O8-H···O5 1.69 Å | 1.44 |
| 5 | C2-C3-C4-O5 0°; C3-C4-C6-C7 179°; C6-C7-O8-H15 0°; C6-C7-C9-O10 -2°; C7-C9-O11-H16 180°; hydrogen bond O8-H···O5 1.71 Å | 2.22 |